## Skateboard cut from gallium nitride, Ga10N10, heated, 1.5 ps at each temperature, computed

| temperature (K) | bonds left from before heating | pieces | outcome |
| --- | --- | --- | --- |
| 300 | 100% | 1 | bends but holds |
| 700 | 93% | 1 | bends but holds |
| 1100 | 93% | 1 | bends but holds |
| 1600 | 93% | 1 | bends but holds |
| 2200 | 74% | 1 | rearranges |

Relaxed (Å):
N 1.36 1.71 1.41
Ga 2.07 0.13 1.20
Ga 2.54 2.63 0.37
N 4.27 -4.83 -1.06
N 3.11 -1.21 0.62
N 3.87 1.54 -0.78
N 3.34 4.25 -0.05
Ga 4.78 -4.25 0.57
Ga 4.47 -3.24 -1.81
Ga 4.82 -1.61 1.36
Ga 3.98 -0.33 -0.90
Ga 4.52 3.36 -1.39
Ga 4.89 4.44 0.99
N 5.56 -3.21 1.77
N 4.94 -1.52 -2.06
N 5.87 -0.27 0.38
N 6.08 3.31 0.03
N 5.31 5.63 2.42
Ga 6.61 -1.27 -1.06
Ga 5.60 1.58 0.27

## Snowman cut from different solids and heated, 1.5 ps at each temperature

cut from: copper, gold, silver, diamond, gallium nitride, silver chloride, zinc oxide, silicon carbide, silicon, zinc sulfide, potassium bromide, table salt, calcium oxide, germanium
atoms: Cu36, Au38, Ag38, C34H36, Ga11N11, Ag15Cl15, Zn10O10, C20H38Si19, H34Si28, Zn10S10, K16Br16, Na16Cl16, Ca17O17, Ge46H50
300 K: loses its shape without heat, bends but holds, loses its shape without heat, holds its shape, bends but holds, loses its shape without heat, bends but holds, holds its shape, holds its shape, bends but holds, loses its shape without heat, bends but holds, bends but holds, holds its shape
700 K: loses its shape without heat, bends but holds, loses its shape without heat, holds its shape, bends but holds, loses its shape without heat, bends but holds, holds its shape, holds its shape, bends but holds, loses its shape without heat, rearranges, bends but holds, holds its shape
1100 K: loses its shape without heat, bends but holds, loses its shape without heat, holds its shape, loses a piece, loses its shape without heat, bends but holds, holds its shape, holds its shape, bends but holds, loses its shape without heat, loses its order, bends but holds, holds its shape
1600 K: loses its shape without heat, rearranges, loses its shape without heat, holds its shape, loses a piece, loses its shape without heat, bends but holds, holds its shape, holds its shape, bends but holds, loses its shape without heat, loses its order and draws into a ball, bends but holds, holds its shape
2200 K: loses its shape without heat, loses its order and draws into a ball, loses its shape without heat, holds its shape, loses a piece, loses its shape without heat, rearranges, holds its shape, holds its shape, bends but holds, loses its shape without heat, loses its order and sheds a piece, bends but holds, holds its shape

## Starfish cut from silver, Ag46

Root-mean-square spreads of the atoms along three axes (Å): as cut 4.6 × 4.3 × 1.4, relaxed 3.0 × 2.7 × 1.9

Energy released: 21.8 eV, error not measured

As cut (Å):
Ag (-10.14, -0.03, -2.01); Ag (-8.09, -0.00, -0.03); Ag (-6.10, -2.00, -0.00); Ag (-6.06, 0.00, -2.04); Ag (-4.08, -10.15, -2.03); Ag (-4.08, -8.12, -0.00); Ag (-4.01, -6.12, -2.00); Ag (-4.05, -2.04, -2.03); Ag (-4.06, -0.01, -0.01); Ag (-4.09, 6.10, -1.99); Ag (-4.06, 8.13, 0.04); Ag (-4.05, 10.13, -2.05); Ag (-2.06, -8.10, -2.03); Ag (-2.03, -6.08, 0.01); Ag (-2.00, -4.05, -2.05); Ag (-2.05, -2.06, -4.08); Ag (-2.05, -2.05, 0.03); Ag (-2.05, 0.01, -2.02); Ag (-2.04, -0.00, 2.00); Ag (-2.03, 2.04, 0.02); Ag (-2.02, 4.04, -2.02); Ag (-2.06, 6.09, 0.01); Ag (-2.03, 8.15, -1.99); Ag (-0.01, -4.05, 0.00); Ag (-0.00, -2.04, -2.04); Ag (-0.00, -2.04, 2.07); Ag (0.01, 0.01, -4.03); Ag (0.01, 0.01, -0.00); Ag (0.00, 2.02, -2.02); Ag (-0.02, 2.04, 2.01); Ag (2.02, -4.06, -2.06); Ag (2.04, -2.02, -0.02); Ag (2.04, -0.00, -2.03); Ag (2.04, -0.01, 2.03); Ag (2.04, 2.01, 0.00); Ag (4.05, -4.06, -0.00); Ag (4.05, -2.03, -2.03); Ag (4.04, 2.04, -2.02); Ag (4.05, 4.05, 0.02); Ag (6.09, -6.10, -0.01); Ag (6.11, -4.06, -1.99); Ag (6.10, 4.05, -2.01); Ag (6.08, 6.07, 0.01); Ag (8.13, -6.09, -2.00); Ag (8.09, 4.09, -0.02); Ag (8.11, 6.06, -2.04)

Relaxed (Å):
Ag -5.65 2.71 -2.00
Ag -5.37 0.11 -0.77
Ag -4.70 -2.34 0.29
Ag -3.46 1.19 -2.47
Ag -2.81 -6.71 -0.58
Ag -3.94 -4.86 1.20
Ag -3.26 -4.13 -1.36
Ag -3.62 -1.57 -2.15
Ag -2.65 -0.29 0.18
Ag -3.99 2.30 0.12
Ag -1.96 3.89 1.07
Ag -3.02 3.88 -1.93
Ag -1.19 -4.89 0.74
Ag -2.39 -2.63 1.79
Ag -0.90 -5.31 -2.06
Ag -1.58 -2.93 -3.48
Ag -1.02 -2.49 -0.79
Ag -1.20 -0.34 -2.54
Ag -0.85 -0.49 2.54
Ag -1.20 2.01 -0.80
Ag -1.20 2.36 -3.60
Ag -2.64 1.51 2.31
Ag -0.57 4.80 -1.08
Ag 1.17 -4.23 -0.56
Ag 0.70 -0.98 -4.44
Ag 0.46 -2.68 1.60
Ag 1.39 1.85 -4.92
Ag 0.32 -0.19 -0.02
Ag 0.93 4.01 -3.18
Ag 0.06 2.01 1.82
Ag 0.99 -3.86 -3.41
Ag 1.67 -1.59 -1.97
Ag 1.04 1.16 -2.37
Ag 1.94 -0.20 2.17
Ag 1.52 3.10 -0.52
Ag 2.91 -2.14 0.41
Ag 3.33 0.23 -3.73
Ag 3.07 0.67 -0.34
Ag 2.74 2.50 1.86
Ag 3.43 -3.85 -1.92
Ag 4.50 -1.35 -1.78
Ag 3.31 2.80 -2.83
Ag 0.69 4.67 1.50
Ag 3.18 -2.40 -4.26
Ag 4.28 3.23 -0.29
Ag 5.33 1.22 -1.93